## Computed binding of pairs of molecules (isolated molecules, best geometry found, against the relaxed molecules far apart, from a machine-learned potential, ±0.004 eV)

| pair | energy gained on contact (eV) | closest contact |
| --- | --- | --- |
| C[S@@](=O)CCS with O (water) | 0.430 | O···H 1.84 Å |